## Geometry (calculated, isolated molecules, Å, at the energy minimum)

### C=C[C@@H](Br)N/C=C/NC(C)=O, C7H11BrN2O

Rotational constants (GHz): 1.406, 0.336, 0.283

22
C=C[C@@H](Br)N/C=C/NC(C)=O
C 3.85 1.46 1.63
H 3.73 2.52 1.43
N -1.18 -0.98 -0.22
H -2.44 -2.95 -1.25
O 2.52 -0.53 1.65
C 2.63 0.64 1.30
C -3.12 -0.99 -1.68
H 4.69 1.08 1.05
H 1.85 2.25 0.36
N 1.67 1.29 0.58
C 0.45 0.77 0.12
H 4.09 1.32 2.68
H -1.66 -1.64 0.37
H 0.57 -1.19 0.91
C -3.20 -2.32 -1.70
H -3.87 -0.38 -2.15
C 0.01 -0.48 0.32
H -0.13 1.49 -0.43
H -4.03 -2.80 -2.19
H -1.43 0.36 -1.75
Br -2.96 1.33 -0.03
C -2.01 -0.23 -1.03

### C=C[C@@H](Br)N/C=C/c1ccc(OC)cc1, C12H14BrNO

Rotational constants (GHz): 1.209, 0.149, 0.139

29
C=C[C@@H](Br)N/C=C/c1ccc(OC)cc1
H 1.57 -4.48 -3.16
O 2.94 -3.34 -2.10
C -2.06 2.54 1.62
C -2.74 3.44 2.58
H 3.46 -2.16 0.07
H -4.36 2.16 3.02
Br -2.39 3.37 -0.24
H -0.23 3.21 2.22
H -4.35 3.78 3.90
H 3.29 -4.67 -3.55
C 0.13 -1.04 -1.49
H -0.81 -0.74 -1.94
C -3.87 3.11 3.20
C 0.10 1.45 1.24
C 2.52 -3.96 -3.30
C -0.32 0.57 0.32
H 0.55 -2.44 -3.06
H 2.42 -3.23 -4.11
H -2.27 4.40 2.76
H -2.55 1.58 1.52
N -0.70 2.38 1.90
C 0.53 -0.45 -0.30
H -1.34 0.62 -0.05
C 0.90 -2.01 -2.13
H 1.13 1.48 1.56
C 2.52 -1.83 -0.37
H 2.08 -0.47 1.21
C 1.74 -0.87 0.26
C 2.11 -2.40 -1.57

### C=C[C@@H](Br)N/C=C\c1ccc(OC)cc1, C12H14BrNO

Rotational constants (GHz): 0.826, 0.189, 0.186

29
C=C[C@@H](Br)N/C=C\c1ccc(OC)cc1
C 0.95 0.90 1.87
H -3.62 0.76 1.17
C -0.23 0.92 0.99
H -1.14 1.19 -2.29
H 4.53 -2.14 -1.42
N 2.23 -0.73 0.62
H 0.91 1.48 2.78
C -4.84 0.85 -1.01
H 4.27 -0.82 0.78
Br 3.99 0.72 -1.16
C -2.51 0.96 -0.67
H 2.90 0.25 2.33
C 2.69 -3.04 -0.96
C -1.52 0.83 1.52
C 3.61 -2.08 -0.85
C -0.11 1.06 -0.40
H 1.78 -3.02 -0.38
O -3.54 0.98 -1.55
H 1.46 -0.80 -0.02
H -5.52 0.88 -1.86
H -4.96 -0.10 -0.49
H 2.85 -3.88 -1.62
C 2.06 0.19 1.65
C -1.23 1.08 -1.22
H 0.87 1.20 -0.84
H -1.64 0.73 2.59
C -2.65 0.84 0.71
H -5.07 1.67 -0.33
C 3.48 -0.90 0.04

### C=C[C@@H](Br)N/C=C\c1ccccc1, C11H12BrN

Rotational constants (GHz): 1.002, 0.293, 0.284

25
C=C[C@@H](Br)N/C=C\c1ccccc1
C 1.36 -1.45 0.21
H 0.62 3.85 2.28
C 0.08 -1.63 -0.49
C 0.31 3.59 0.22
H -0.06 4.60 0.07
C 1.78 -0.31 0.76
C 0.68 3.18 1.43
C -1.12 -1.16 0.05
H -1.12 -0.69 1.02
C 1.20 1.82 1.73
C 0.04 -2.31 -1.71
H -3.29 -2.15 -2.37
Br 0.11 1.18 3.37
C -1.17 -2.50 -2.39
H 0.38 2.96 -0.65
H 2.04 -2.30 0.24
H -1.18 -3.02 -3.33
H 0.23 0.88 0.21
H 2.73 -0.26 1.29
C -2.32 -1.34 -0.62
C -2.35 -2.01 -1.84
H 2.19 1.83 2.16
H 0.96 -2.70 -2.14
N 1.13 0.92 0.68
H -3.24 -0.98 -0.18